Reaction enthalpies from bond strengths, computed (gas phase, 298.15 K, bond dissociation enthalpies in kJ/mol, ±3 kJ/mol):

CC(=O)Oc1cnc(OC(C)=O)nc1 + C → COC(C)=O + CC(=O)Oc1cncnc1: ΔH 37 kJ/mol
  broken: O-C in CC(=O)Oc1cnc(OC(C)=O)nc1 424, C-H in C 438
  formed: O-C in COC(C)=O 365, C-H in CC(=O)Oc1cncnc1 460

CC(=O)Oc1cnc(S(C)(=O)=O)nc1 + C → CC(C)=O + CS(=O)(=O)c1ncc(O)cn1: ΔH 36 kJ/mol
  broken: C-O in CC(=O)Oc1cnc(S(C)(=O)=O)nc1 332, C-H in C 438
  formed: C-C in CC(C)=O 352, O-H in CS(=O)(=O)c1ncc(O)cn1 382